# Proton affinities (calculated, gas phase, 298.15 K, from a machine-learned potential, ±0.03 eV)

## O=C(CS)c1cccc(F)c1

ion formed: atom, proton affinity (eV)
[OH+]=C(CS)c1cccc(F)c1: O, 8.876

## O=C(C[N+](=O)[O-])c1cccc(-c2ccccc2)c1

O=[N+]([O-])CC(=[OH+])c1cccc(-c2ccccc2)c1: O, 8.770

## O=C(C[N+](=O)[O-])c1cccc(Br)c1

O=[N+]([O-])CC(=[OH+])c1cccc(Br)c1: O, 8.548

## O=C(C[N+](=O)[O-])c1cccc(C(F)(F)F)c1

O=[N+]([O-])CC(=[OH+])c1cccc(C(F)(F)F)c1: O, 8.444

## O=C(C[N+](=O)[O-])c1cccc(S)c1

O=[N+]([O-])CC(=[OH+])c1cccc(S)c1: O, 8.648
O=C(C[N+](=O)[O-])c1cccc([SH2+])c1: S, 7.936

## O=C(Cc1ccccc1)c1cccc(C2CC2)c1

[OH+]=C(Cc1ccccc1)c1cccc(C2CC2)c1: O, 9.345

## O=C(Cc1ccccc1)c1cccc(Cl)c1

[OH+]=C(Cc1ccccc1)c1cccc(Cl)c1: O, 9.078

## O=C(Cc1ccccc1)c1cccc(F)c1

[OH+]=C(Cc1ccccc1)c1cccc(F)c1: O, 9.075